**Isomers, calculated (gas phase, 298.15 K)**

C13H17NO2 (±1.1 kJ/mol):

| isomer | relative enthalpy (kJ/mol) |
| --- | --- |
| CC(=O)OC/C=C/c1cccc(N(C)C)c1 | 0.0 |
| CC(=O)OC/C=C\c1cccc(N(C)C)c1 | 4.9 |

C15H25NO4 (±1.3 kJ/mol):

| isomer | relative enthalpy (kJ/mol) |
| --- | --- |
| CCOC1(C(=O)N[C@H]2CCC[C@H]2C(=O)OC)CCCC1 | 0.0 |
| CCOC1(C(=O)N[C@H]2CCC[C@@H]2C(=O)OC)CCCC1 | 4.4 |

C12H22N2 (±3 kJ/mol):

| isomer | relative enthalpy (kJ/mol) |
| --- | --- |
| C1CC[C@]23CNCC[C@@H]2CNC[C@@H]3C1 | 0.0 |
| C=C[C@H]1CCCN[C@H]2[C@@H]1CCN[C@H]2C | 79.9 |
| C1CN[C@H]2[C@H](C1)CCCN[C@H]1CC[C@H]21 | 96.3 |

C12H10F2 (±1 kJ/mol):

| isomer | relative enthalpy (kJ/mol) |
| --- | --- |
| C#CC/C=C/c1cccc(C(F)F)c1 | 0.0 |
| C#CC/C=C\c1cccc(C(F)F)c1 | 8.1 |

C7H12O2 (±0.8 kJ/mol):

| isomer | relative enthalpy (kJ/mol) |
| --- | --- |
| CCC/C=C/C(=O)CO | 0.0 |
| CCC/C=C\C(=O)CO | 6.8 |

C5H8O5 (±0.8 kJ/mol):

| isomer | relative enthalpy (kJ/mol) |
| --- | --- |
| CC(=O)O[C@H](O)[C@@H](O)C=O | 0.0 |
| CC(=O)O[C@H](O)[C@H](O)C=O | 3.4 |